# Bonds broken and formed, computed (gas phase, 298.15 K, bond dissociation enthalpies in kJ/mol, from a machine-learned potential, ±2 kJ/mol)

Cc1ccc(C2NC(=O)NC2=O)cc1 + ClCl -> CCl + O=C1NC(=O)C(c2ccc(Cl)cc2)N1: ΔH -79.0 kJ/mol
  broken: C-C in Cc1ccc(C2NC(=O)NC2=O)cc1 434.5, Cl-Cl in ClCl 242.0
  formed: C-Cl in CCl 349.7, C-Cl in O=C1NC(=O)C(c2ccc(Cl)cc2)N1 405.8

O=C1NC(=O)C(C(F)(F)F)N1 + C -> CC1NC(=O)NC1=O + FC(F)F: ΔH 6.4 kJ/mol
  broken: C-C in O=C1NC(=O)C(C(F)(F)F)N1 335.2, C-H in C 438.0
  formed: C-C in CC1NC(=O)NC1=O 320.7, C-H in FC(F)F 446.1

O=C1NC(=O)C(C(F)F)N1 + ClCl -> O=C1NC(=O)C(C(F)(F)Cl)N1 + Cl: ΔH -115.7 kJ/mol
  broken: C-H in O=C1NC(=O)C(C(F)F)N1 434.6, Cl-Cl in ClCl 242.0
  formed: C-Cl in O=C1NC(=O)C(C(F)(F)Cl)N1 361.2, H-Cl in Cl 431.1

O=C1NC(=O)C(C2CCC2)N1 + ClCl -> ClC1CCC1 + O=C1NC(=O)C(Cl)N1: ΔH -76.4 kJ/mol
  broken: C-C in O=C1NC(=O)C(C2CCC2)N1 326.0, Cl-Cl in ClCl 242.0
  formed: C-Cl in ClC1CCC1 365.0, C-Cl in O=C1NC(=O)C(Cl)N1 279.4

O=C1NC(=O)C(CCl)N1 + C -> CC(Cl)C1NC(=O)NC1=O + [H][H]: ΔH 36.3 kJ/mol
  broken: C-H in O=C1NC(=O)C(CCl)N1 413.5, C-H in C 438.0
  formed: C-C in CC(Cl)C1NC(=O)NC1=O 379.8, H-H in [H][H] 435.4